# Conformers of CN(c1ccc2ccncc2c1)[C@H]1CCC[C@H]2OCN[C@@H]21 (computed, gas phase, atoms numbered as in the SMILES, hydrogens last, ±0.004 eV)

| conformer | shape | ΔE (eV) |
| --- | --- | --- |
| 1 | C1-N2-C3-C4 169°; C1-N2-C13-C14 -79°; N2 on C13 equatorial; O18 on C17 equatorial; N20 on C21 equatorial | 0.000 |
| 2 | C1-N2-C3-C4 -6°; C1-N2-C13-C14 -78°; N2 on C13 equatorial; O18 on C17 equatorial; N20 on C21 equatorial | 0.045 |
| 3 | C1-N2-C3-C4 -168°; C1-N2-C13-C14 -43°; N2 on C13 equatorial; O18 on C17 equatorial; N20 on C21 equatorial | 0.067 |
| 4 | C1-N2-C3-C4 49°; C1-N2-C13-C14 160°; N2 on C13 equatorial; O18 on C17 equatorial; N20 on C21 equatorial | 0.108 |